Conformers (computed, gas phase, atoms numbered as in the SMILES, hydrogens last, ±0.1 kcal/mol):

CC[P@](C)[C@H]1CCC[C@H](NC(C)=O)C1:

conformer: shape | ΔE (kcal/mol)
1: C1-C2-P3-C4 57°; C2-P3-C5-C6 173°; C8-C9-N10-C11 80°; C9-N10-C11-C12 -179°; P3 on C5 equatorial; N10 on C9 axial | 0.00
2: C1-C2-P3-C4 176°; C2-P3-C5-C6 -94°; C8-C9-N10-C11 78°; C9-N10-C11-C12 -178°; P3 on C5 equatorial; N10 on C9 axial | 1.11
3: C1-C2-P3-C4 20°; C2-P3-C5-C6 -82°; C8-C9-N10-C11 79°; C9-N10-C11-C12 -179°; P3 on C5 equatorial; N10 on C9 axial | 2.81
4: C1-C2-P3-C4 19°; C2-P3-C5-C6 46°; C8-C9-N10-C11 76°; C9-N10-C11-C12 178°; P3 on C5 equatorial; N10 on C9 axial | 2.86
5: C1-C2-P3-C4 -74°; C2-P3-C5-C6 59°; C8-C9-N10-C11 152°; C9-N10-C11-C12 -7°; P3 on C5 equatorial; N10 on C9 axial | 3.20

CC[P@](C)[C@@H]1CCC[C@H](NC(C)=O)C1:

1: C1-C2-P3-C4 -73°; C2-P3-C5-C6 -71°; C8-C9-N10-C11 159°; C9-N10-C11-C12 177°; P3 on C5 equatorial; N10 on C9 equatorial | 0.00
2: C1-C2-P3-C4 -160°; C2-P3-C5-C6 -63°; C8-C9-N10-C11 161°; C9-N10-C11-C12 177°; P3 on C5 equatorial; N10 on C9 equatorial | 0.88
3: C1-C2-P3-C4 -75°; C2-P3-C5-C6 -176°; C8-C9-N10-C11 156°; C9-N10-C11-C12 -180°; P3 on C5 equatorial; N10 on C9 equatorial | 0.89
4: C1-C2-P3-C4 -160°; C2-P3-C5-C6 -61°; C8-C9-N10-C11 82°; C9-N10-C11-C12 -178°; P3 on C5 equatorial; N10 on C9 equatorial | 1.12
5: C1-C2-P3-C4 -78°; C2-P3-C5-C6 46°; C8-C9-N10-C11 156°; C9-N10-C11-C12 176°; P3 on C5 equatorial; N10 on C9 equatorial | 1.40

CC[P@](C)[C@@H]1CCC[C@@H](NC(C)=O)C1:

1: C1-C2-P3-C4 57°; C2-P3-C5-C6 -65°; C8-C9-N10-C11 -161°; C9-N10-C11-C12 178°; P3 on C5 equatorial; N10 on C9 axial | 0.00
2: C1-C2-P3-C4 -76°; C2-P3-C5-C6 47°; C8-C9-N10-C11 -77°; C9-N10-C11-C12 -180°; P3 on C5 equatorial; N10 on C9 axial | 0.85
3: C1-C2-P3-C4 -160°; C2-P3-C5-C6 -64°; C8-C9-N10-C11 -76°; C9-N10-C11-C12 178°; P3 on C5 equatorial; N10 on C9 axial | 0.86
4: C1-C2-P3-C4 -78°; C2-P3-C5-C6 179°; C8-C9-N10-C11 -78°; C9-N10-C11-C12 179°; P3 on C5 equatorial; N10 on C9 axial | 0.91
5: C1-C2-P3-C4 176°; C2-P3-C5-C6 34°; C8-C9-N10-C11 -160°; C9-N10-C11-C12 -178°; P3 on C5 equatorial; N10 on C9 axial | 1.45

CC[P@](C)[C@H]1CNC[C@H](S(N)(=O)=O)[C@@H]1CNc1ccccc1:

1: C1-C2-P3-C4 -72°; C2-P3-C5-C6 168°; C8-C9-S10-N11 71°; C9-S10-N11-H38 -127°; C9-C14-C15-N16 176°; P3 on C5 axial; S10 on C9 equatorial; C15 on C14 axial | 0.00
2: C1-C2-P3-C4 -70°; C2-P3-C5-C6 169°; C8-C9-S10-N11 -44°; C9-S10-N11-H38 111°; C9-C14-C15-N16 114°; P3 on C5 axial; S10 on C9 equatorial; C15 on C14 axial; hydrogen bond N16-H···O12 2.28 Å | 0.50
3: C1-C2-P3-C4 175°; C2-P3-C5-C6 41°; C8-C9-S10-N11 -51°; C9-S10-N11-H38 145°; C9-C14-C15-N16 76° | 2.76
4: C1-C2-P3-C4 -158°; C2-P3-C5-C6 -180°; C8-C9-S10-N11 -57°; C9-S10-N11-H38 122°; C9-C14-C15-N16 -62°; P3 on C5 axial; S10 on C9 equatorial; C15 on C14 axial | 2.83
5: C1-C2-P3-C4 -69°; C2-P3-C5-C6 76°; C8-C9-S10-N11 -171°; C9-S10-N11-H38 125°; C9-C14-C15-N16 -177°; P3 on C5 axial; S10 on C9 equatorial; C15 on C14 axial | 3.34

CC[P@](C)[C@H]1CNC[C@@H](S(N)(=O)=O)[C@H]1CNc1ccccc1:

1: C1-C2-P3-C4 -73°; C2-P3-C5-C6 169°; C8-C9-S10-N11 -67°; C9-S10-N11-H38 125°; C9-C14-C15-N16 92°; P3 on C5 equatorial; S10 on C9 equatorial; C15 on C14 axial | 0.00
2: C1-C2-P3-C4 53°; C2-P3-C5-C6 169°; C8-C9-S10-N11 50°; C9-S10-N11-H38 -84°; C9-C14-C15-N16 60°; P3 on C5 equatorial; S10 on C9 equatorial; C15 on C14 axial | 0.27
3: C1-C2-P3-C4 -175°; C2-P3-C5-C6 92°; C8-C9-S10-N11 -66°; C9-S10-N11-H38 123°; C9-C14-C15-N16 -50°; P3 on C5 axial; S10 on C9 axial; C15 on C14 equatorial | 0.29
4: C1-C2-P3-C4 -167°; C2-P3-C5-C6 162°; C8-C9-S10-N11 178°; C9-S10-N11-H38 112°; C9-C14-C15-N16 79°; P3 on C5 equatorial; S10 on C9 equatorial; C15 on C14 axial | 1.93
5: C1-C2-P3-C4 -68°; C2-P3-C5-C6 140°; C8-C9-S10-N11 -75°; C9-S10-N11-H38 127°; C9-C14-C15-N16 -160°; P3 on C5 axial; S10 on C9 axial; C15 on C14 equatorial; hydrogen bond N7-H···O13 2.28 Å | 2.80

CC[P@](C)[C@H]1CNC[C@@H](S(N)(=O)=O)[C@@H]1CNc1ccccc1:

1: C1-C2-P3-C4 -81°; C2-P3-C5-C6 54°; C8-C9-S10-N11 80°; C9-S10-N11-H38 87°; C9-C14-C15-N16 84°; P3 on C5 equatorial; S10 on C9 equatorial; C15 on C14 equatorial; hydrogen bond N16-H···O13 2.23 Å | 0.00
2: C1-C2-P3-C4 -71°; C2-P3-C5-C6 168°; C8-C9-S10-N11 46°; C9-S10-N11-H38 -64°; C9-C14-C15-N16 168°; P3 on C5 axial; S10 on C9 axial; C15 on C14 axial | 0.82
3: C1-C2-P3-C4 70°; C2-P3-C5-C6 149°; C8-C9-S10-N11 77°; C9-S10-N11-H38 86°; C9-C14-C15-N16 81°; P3 on C5 equatorial; S10 on C9 equatorial; C15 on C14 equatorial; hydrogen bond N16-H···O12 2.26 Å | 0.96
4: C1-C2-P3-C4 170°; C2-P3-C5-C6 55°; C8-C9-S10-N11 86°; C9-S10-N11-H38 82°; C9-C14-C15-N16 110°; P3 on C5 equatorial; S10 on C9 equatorial; C15 on C14 equatorial | 1.49
5: C1-C2-P3-C4 169°; C2-P3-C5-C6 44°; C8-C9-S10-N11 -153°; C9-S10-N11-H38 118°; C9-C14-C15-N16 171°; P3 on C5 equatorial; S10 on C9 equatorial; C15 on C14 equatorial | 1.82